# Calculated electron affinities of radicals (isolated molecules, 298.15 K, ±2 kJ/mol)

radical: anion | electron affinity (kJ/mol)
[CH2]C(=O)NC1CCCC(C(N)=O)O1: [CH2-]C(=O)NC1CCCC(C(N)=O)O1 | 212
CC(=O)[N]C1CCCC(C(N)=O)O1: CC(=O)[N-]C1CCCC(C(N)=O)O1 | 326
CC(=O)NC1CCC[C](C(N)=O)O1: CC(=O)NC1CCC[C-](C(N)=O)O1 | 143
CC(=O)NC1CCCC(C([NH])=O)O1: CC(=O)NC1CCCC(C([NH-])=O)O1 | 301